Bond strengths of COC(=O)c1cc(Br)on1 (computed, isolated molecules, 298.15 K, ±0.5 kcal/mol)

bond: radicals formed | bond dissociation enthalpy (kcal/mol)
- C-H: COC(=O)c1[c]c(Br)on1 + [H] | 123.9
- C-C: CO[C]=O + Brc1c[c]no1 | 107.5
- C-O: C[O] + O=[C]c1cc(Br)on1 | 101.3
- C-H: [CH2]OC(=O)c1cc(Br)on1 + [H] | 99.7
- C-O: [CH3] + [O]C(=O)c1cc(Br)on1 | 90.4
- C-Br: COC(=O)c1c[c]on1 + [Br] | 84.7